**Conformers, computed (gas phase, atoms numbered as in the SMILES, hydrogens last, ±0.004 eV)**

C#CCCO/C=C/N

| conformer | shape | energy above the lowest (eV) |
| --- | --- | --- |
| 1 | C2-C3-C4-O5 179°; C3-C4-O5-C6 -179°; C4-O5-C6-C7 -3°; C6-C7-N8-H16 -10° | 0.000 |
| 2 | C2-C3-C4-O5 -67°; C3-C4-O5-C6 178°; C4-O5-C6-C7 3°; C6-C7-N8-H16 131° | 0.041 |
| 3 | C2-C3-C4-O5 -180°; C3-C4-O5-C6 -73°; C4-O5-C6-C7 134°; C6-C7-N8-H16 -15° | 0.042 |
| 4 | C2-C3-C4-O5 68°; C3-C4-O5-C6 -179°; C4-O5-C6-C7 1°; C6-C7-N8-H16 8° | 0.044 |
| 5 | C2-C3-C4-O5 -179°; C3-C4-O5-C6 79°; C4-O5-C6-C7 3°; C6-C7-N8-H16 130° | 0.050 |

C#CCCO/C=C\N

| conformer | shape | energy above the lowest (eV) |
| --- | --- | --- |
| 1 | C2-C3-C4-O5 179°; C3-C4-O5-C6 -74°; C4-O5-C6-C7 143°; C6-C7-N8-H16 19° | 0.000 |
| 2 | C2-C3-C4-O5 -60°; C3-C4-O5-C6 -72°; C4-O5-C6-C7 127°; C6-C7-N8-H16 -148° | 0.000 |
| 3 | C2-C3-C4-O5 -179°; C3-C4-O5-C6 -74°; C4-O5-C6-C7 150°; C6-C7-N8-H16 -145° | 0.004 |
| 4 | C2-C3-C4-O5 179°; C3-C4-O5-C6 -178°; C4-O5-C6-C7 -157°; C6-C7-N8-H16 -146° | 0.012 |
| 5 | C2-C3-C4-O5 -66°; C3-C4-O5-C6 175°; C4-O5-C6-C7 154°; C6-C7-N8-H16 19° | 0.044 |

C#CC/C=C/C=C/CC=C

| conformer | shape | energy above the lowest (eV) |
| --- | --- | --- |
| 1 | C2-C3-C4-C5 0°; C4-C5-C6-C7 180°; C6-C7-C8-C9 -117°; C7-C8-C9-C10 -118° | 0.000 |
| 2 | C2-C3-C4-C5 0°; C4-C5-C6-C7 -180°; C6-C7-C8-C9 -116°; C7-C8-C9-C10 9° | 0.005 |
| 3 | C2-C3-C4-C5 0°; C4-C5-C6-C7 180°; C6-C7-C8-C9 11°; C7-C8-C9-C10 -117° | 0.009 |
| 4 | C2-C3-C4-C5 1°; C4-C5-C6-C7 -180°; C6-C7-C8-C9 -119°; C7-C8-C9-C10 120° | 0.022 |
| 5 | C2-C3-C4-C5 -121°; C4-C5-C6-C7 -179°; C6-C7-C8-C9 -117°; C7-C8-C9-C10 -117° | 0.025 |